## Bonds broken and formed, computed (isolated molecules, 298.15 K, bond dissociation enthalpies in kcal/mol, ±0.5 kcal/mol)

CC(=O)OC(C)COC(F)(F)F + ClCl (chlorine) -> CC(=O)OC(C)C(Cl)OC(F)(F)F + Cl (hydrogen chloride); broken C-H in CC(=O)OC(C)COC(F)(F)F 99.1, Cl-Cl in ClCl (chlorine) 57.8; formed C-Cl in CC(=O)OC(C)C(Cl)OC(F)(F)F 81.6, H-Cl in Cl (hydrogen chloride) 103.0; ΔH 156.9 - 184.6 = -27.7 kcal/mol

C#CCCCC(N)=O + C (methane) -> CC#CCCCC(N)=O + [H][H] (hydrogen); broken C-H in C#CCCCC(N)=O 132.8, C-H in C (methane) 104.7; formed C-C in CC#CCCCC(N)=O 124.8, H-H in [H][H] (hydrogen) 104.1; ΔH 237.5 - 228.9 = 8.6 kcal/mol

C#CCC(=O)OCCC + CCl (chloromethane) -> C#CCC(=O)OC + CCCCl; broken O-C in C#CCC(=O)OCCC 90.1, C-Cl in CCl (chloromethane) 83.6; formed O-C in C#CCC(=O)OC 87.9, C-Cl in CCCCl 85.1; ΔH 173.7 - 173.0 = 0.7 kcal/mol